# Computed conformers (isolated molecules, atoms numbered as in the SMILES, hydrogens last, machine-learned potential, ±0.4 kJ/mol)

## C=CCC/C(O)=C/C(=O)OC

conformer: shape | energy above the lowest (kJ/mol)
- 1: C1-C2-C3-C4 -114°; C2-C3-C4-C5 63°; C3-C4-C5-O6 60°; C4-C5-O6-H19 -179°; C5-C7-C8-O9 1°; hydrogen bond O6-H···O9 1.72 Å | 0.0
- 2: C1-C2-C3-C4 -118°; C2-C3-C4-C5 -63°; C3-C4-C5-O6 -61°; C4-C5-O6-H19 179°; C5-C7-C8-O9 -1°; hydrogen bond O6-H···O9 1.72 Å | 0.3
- 3: C1-C2-C3-C4 -118°; C2-C3-C4-C5 -177°; C3-C4-C5-O6 -64°; C4-C5-O6-H19 179°; C5-C7-C8-O9 0°; hydrogen bond O6-H···O9 1.72 Å | 1.1
- 4: C1-C2-C3-C4 -1°; C2-C3-C4-C5 179°; C3-C4-C5-O6 -64°; C4-C5-O6-H19 179°; C5-C7-C8-O9 0°; hydrogen bond O6-H···O9 1.72 Å | 1.3
- 5: C1-C2-C3-C4 -119°; C2-C3-C4-C5 -179°; C3-C4-C5-O6 180°; C4-C5-O6-H19 180°; C5-C7-C8-O9 0°; hydrogen bond O6-H···O9 1.72 Å | 2.5

## CC(=O)O/C=C\C(=O)OCC(F)(F)F

- 1: C1-C2-O4-C5 -179°; C2-O4-C5-C6 -178°; C5-C6-C7-O8 0°; C6-C7-O9-C10 -179°; C7-O9-C10-C11 179° | 0.0
- 2: C1-C2-O4-C5 -180°; C2-O4-C5-C6 -180°; C5-C6-C7-O8 179°; C6-C7-O9-C10 -180°; C7-O9-C10-C11 180° | 0.1
- 3: C1-C2-O4-C5 -180°; C2-O4-C5-C6 -180°; C5-C6-C7-O8 1°; C6-C7-O9-C10 178°; C7-O9-C10-C11 -104° | 0.7
- 4: C1-C2-O4-C5 -179°; C2-O4-C5-C6 -180°; C5-C6-C7-O8 1°; C6-C7-O9-C10 -178°; C7-O9-C10-C11 105° | 0.7
- 5: C1-C2-O4-C5 -180°; C2-O4-C5-C6 -177°; C5-C6-C7-O8 169°; C6-C7-O9-C10 175°; C7-O9-C10-C11 -111° | 2.9

## CC(C)(C)C/C=C/C(=O)CS(C)(=O)=O

- 1: C1-C2-C5-C6 61°; C2-C5-C6-C7 -112°; C6-C7-C8-O9 -171°; C7-C8-C10-S11 -90°; C8-C10-S11-C12 -63° | 0.0
- 2: C1-C2-C5-C6 -180°; C2-C5-C6-C7 120°; C6-C7-C8-O9 -169°; C7-C8-C10-S11 -93°; C8-C10-S11-C12 -61° | 5.3
- 3: C1-C2-C5-C6 -176°; C2-C5-C6-C7 -106°; C6-C7-C8-O9 0°; C7-C8-C10-S11 87°; C8-C10-S11-C12 67° | 6.4
- 4: C1-C2-C5-C6 65°; C2-C5-C6-C7 -108°; C6-C7-C8-O9 -3°; C7-C8-C10-S11 88°; C8-C10-S11-C12 67° | 6.5
- 5: C1-C2-C5-C6 -179°; C2-C5-C6-C7 -117°; C6-C7-C8-O9 8°; C7-C8-C10-S11 -86°; C8-C10-S11-C12 -64° | 7.6

## N#CC[C@H](O)CC(=O)CC1CCC1

- 1: C2-C3-C4-O5 -178°; C3-C4-O5-H17 178°; C3-C4-C6-C7 180°; C4-C6-C7-O8 -13°; C6-C7-C9-C10 168°; hydrogen bond O5-H···O8 2.03 Å | 0.0
- 2: C2-C3-C4-O5 -179°; C3-C4-O5-H17 178°; C3-C4-C6-C7 180°; C4-C6-C7-O8 -12°; C6-C7-C9-C10 -179°; hydrogen bond O5-H···O8 2.04 Å | 0.4
- 3: C2-C3-C4-O5 -178°; C3-C4-O5-H17 175°; C3-C4-C6-C7 179°; C4-C6-C7-O8 -5°; C6-C7-C9-C10 -177°; hydrogen bond O5-H···O8 2.08 Å | 3.9
- 4: C2-C3-C4-O5 -179°; C3-C4-O5-H17 178°; C3-C4-C6-C7 -179°; C4-C6-C7-O8 -13°; C6-C7-C9-C10 73°; hydrogen bond O5-H···O8 2.03 Å | 5.2
- 5: C2-C3-C4-O5 -179°; C3-C4-O5-H17 -71°; C3-C4-C6-C7 62°; C4-C6-C7-O8 18°; C6-C7-C9-C10 180°; hydrogen bond O5-H···O8 2.04 Å | 5.5

## C=C(CO/C=C\c1cccs1)[Si](C)(C)C

- 1: C1-C2-C3-O4 -132°; C2-C3-O4-C5 73°; C3-O4-C5-C6 -170°; C5-C6-C7-C8 -5°; C1-C2-Si12-C13 -19° | 0.0
- 2: C1-C2-C3-O4 -131°; C2-C3-O4-C5 -159°; C3-O4-C5-C6 -160°; C5-C6-C7-C8 -179°; C1-C2-Si12-C13 -142° | 2.7
- 3: C1-C2-C3-O4 -130°; C2-C3-O4-C5 -162°; C3-O4-C5-C6 -167°; C5-C6-C7-C8 3°; C1-C2-Si12-C13 -18° | 5.2
- 4: C1-C2-C3-O4 -127°; C2-C3-O4-C5 -170°; C3-O4-C5-C6 177°; C5-C6-C7-C8 -178°; C1-C2-Si12-C13 74° | 5.6

## O=C(OCO)c1cncc2nsnc12

- 1: O1-C2-O3-C4 -2°; C2-O3-C4-O5 67°; O3-C4-O5-H17 -74°; O1-C2-C6-C7 -9°; hydrogen bond O5-H···O1 2.20 Å | 0.0
- 2: O1-C2-O3-C4 0°; C2-O3-C4-O5 68°; O3-C4-O5-H17 -75°; O1-C2-C6-C7 -174°; hydrogen bond O5-H···O1 2.22 Å | 1.7
- 3: O1-C2-O3-C4 2°; C2-O3-C4-O5 -177°; O3-C4-O5-H17 -66°; O1-C2-C6-C7 16° | 14.1
- 4: O1-C2-O3-C4 1°; C2-O3-C4-O5 180°; O3-C4-O5-H17 71°; O1-C2-C6-C7 -163° | 16.8